## Heats of reaction, computed (isolated molecules, 298.15 K, from a machine-learned potential, ±0.9 kcal/mol)

reaction,heat of reaction (kcal/mol),Gibbs energy of reaction (kcal/mol)
CC(C)(CCc1ccccc1)S(C)(=O)=O + ClCl (chlorine) → CC(C)(CCc1ccc(Cl)cc1)S(C)(=O)=O + Cl (hydrogen chloride),-29.5,-28.5
CC(C)(CCc1ccccc1)S(C)(=O)=O + O[N+](=O)[O-] (nitric acid) → CC(C)(CCc1ccccc1[N+](=O)[O-])S(C)(=O)=O + O (water),-29.4,-27.3
CC(C)(CCc1ccccc1)S(C)(=O)=O + ClCl (chlorine) → CC(C)(CCc1ccccc1)S(=O)(=O)CCl + Cl (hydrogen chloride),-22.3,-21.0
CC(C)(CCc1ccccc1)S(C)(=O)=O + C (methane) → CC(C)S(C)(=O)=O + CCCc1ccccc1,4.1,0.7
CC(C)(CCc1ccccc1)S(C)(=O)=O + O[N+](=O)[O-] (nitric acid) → CC(C)(CCc1ccc([N+](=O)[O-])cc1)S(C)(=O)=O + O (water),-31.2,-29.2
CC(C)(CCc1ccccc1)S(C)(=O)=O + C (methane) → CCC(C)(C)S(C)(=O)=O + Cc1ccccc1 (toluene),3.0,-0.2
CC(C)(CCc1ccccc1)S(C)(=O)=O + ClCl (chlorine) → CC(C)(CCc1ccccc1Cl)S(C)(=O)=O + Cl (hydrogen chloride),-29.9,-28.9
CC(C)(CCc1ccccc1)S(C)(=O)=O + ClCl (chlorine) → CC(C)(CC(Cl)c1ccccc1)S(C)(=O)=O + Cl (hydrogen chloride),-29.5,-27.9